**Calculated effects of one substituent (isolated molecules, 298.15 K, from a machine-learned potential, ±3 kJ/mol)**

Bond dissociation enthalpy:

substituent     molecule                     product                               bond dissociation enthalpy (kJ/mol)
fluoro          FCC(=S)OCOC(F)(F)F           [O]C(=S)CF + [CH2]OC(F)(F)F           267.2
2-hydroxyethyl  OCCCC(=S)OCOC(F)(F)F         [O]C(=S)CCCO + [CH2]OC(F)(F)F         269.4
H               CC(=S)OCOC(F)(F)F            CC([O])=S + [CH2]OC(F)(F)F            270.8
cyclopropyl     FC(F)(F)OCOC(=S)CC1CC1       [CH2]OC(F)(F)F + [O]C(=S)CC1CC1       273.9
methylsulfonyl  CS(=O)(=O)CC(=S)OCOC(F)(F)F  CS(=O)(=O)CC([O])=S + [CH2]OC(F)(F)F  274.6

substituent      molecule                         product                                  bond dissociation enthalpy (kJ/mol)
carbamoyl        CSc1cccc(C(=O)OCC(N)=O)c1        CSc1[c]c(C(=O)OCC(N)=O)ccc1 + [H]        473.6
methylthio       CSCOC(=O)c1cccc(SC)c1            CSCOC(=O)c1[c]c(SC)ccc1 + [H]            473.7
trifluoromethyl  CSc1cccc(C(=O)OCC(F)(F)F)c1      CSc1[c]c(C(=O)OCC(F)(F)F)ccc1 + [H]      473.8
fluoro           CSc1cccc(C(=O)OCF)c1             CSc1[c]c(C(=O)OCF)ccc1 + [H]             474.4
nitro            CSc1cccc(C(=O)OC[N+](=O)[O-])c1  CSc1[c]c(C(=O)OC[N+](=O)[O-])ccc1 + [H]  478.3

Hydrolysis of the C(=O)-N bond with O:

substituent  molecule                     product                          reaction enthalpy (kJ/mol)
mercapto     O=C(NC(S)S)c1ccccc1          NC(S)S + O=C(O)c1ccccc1          13.8
benzyl       O=C(NC(S)Cc1ccccc1)c1ccccc1  NC(S)Cc1ccccc1 + O=C(O)c1ccccc1  19.9
ethyl        CCC(S)NC(=O)c1ccccc1         CCC(N)S + O=C(O)c1ccccc1         20.9
cyclopropyl  O=C(NC(S)C1CC1)c1ccccc1      NC(S)C1CC1 + O=C(O)c1ccccc1      22.8
aminomethyl  NCC(S)NC(=O)c1ccccc1         NCC(N)S + O=C(O)c1ccccc1         26.4